Deprotonation enthalpies, calculated (gas phase, 298.15 K, from a machine-learned potential, ±1.8 kJ/mol)

COCC(O)(O)CCO

ion formed: atom | deprotonation enthalpy (kJ/mol)
- COCC([O-])(O)CCO: O | 1466.5

COCCC(O)O

- COCCC([O-])O: O | 1523.6

CP(C)C(C)(O)O

- CP(C)C(C)([O-])O: O | 1487.1